# Computed geometry of C=Cc1cccc(S(=O)(=O)NCC(=O)O)c1, C10H11NO4S (isolated molecules, Å, at the energy minimum)

Rotational constants (GHz): 0.663, 0.403, 0.330

27
C=Cc1cccc(S(=O)(=O)NCC(=O)O)c1
S -0.8385 0.1462 2.5467
H 0.8995 -2.2138 -3.6142
C -2.1241 -0.9128 -1.1050
O -0.4467 2.5003 -0.3183
C 0.2625 -0.9663 0.3145
C 0.2527 -1.3941 -1.0146
H -1.3301 2.2377 2.0064
O 0.3059 -0.4196 3.1819
H 1.1757 -1.0067 0.8936
H 1.6404 2.5314 -1.2748
C 0.5937 2.3366 0.2599
H 2.6648 -2.5633 -3.2215
H 1.0741 3.0759 2.1791
C 0.7252 2.1336 1.7538
O 1.7952 2.3606 -0.3367
H -3.0509 -0.9067 -1.6604
H 1.4850 1.3874 1.9730
O -2.1435 0.0755 3.1115
C 1.6951 -2.2316 -2.8827
H -0.9972 -1.6952 -2.7398
C -0.9593 -1.3592 -1.7132
H 2.3541 -1.9007 -0.9328
C -2.1083 -0.4741 0.2143
C 1.5099 -1.8637 -1.6118
C -0.9061 -0.5034 0.9096
N -0.5235 1.7508 2.3779
H -3.0058 -0.1248 0.7034